## Computed tautomeric equilibria (gas phase, 298.15 K, machine-learned potential, ±0.5 kcal/mol)

tautomer A: tautomer B | ΔH (A to B) (kcal/mol) | ΔG (A to B) (kcal/mol)
COCCc1cccc(S)c1: COCC=C1C=CCC(=S)C1 | 31.0 | 31.7
COCCc1cccc(S)c1: COCCC1=CC(=S)CC=C1 | 23.7 | 24.0
COCCc1cccc(S)c1: COCC=C1C=CC=C(S)C1 | 28.7 | 28.3
COCCc1cccc(S)c1: COCC=C1C=CCC(S)=C1 | 25.8 | 26.1